**Bond dissociation enthalpies (computed, isolated molecules, 298.15 K, some bonds left out, ±0.5 kcal/mol)**

CS(=O)(=O)CC=Cc1cccc(C(F)(F)F)c1:

bond: radicals formed; bond dissociation enthalpy (kcal/mol)
C-S: [CH3] + O=[S](=O)CC=Cc1cccc(C(F)(F)F)c1; 72.4
C-S: C[S](=O)=O + [CH2]C=Cc1cccc(C(F)(F)F)c1; 53.7
C-C: [CH2]S(C)(=O)=O + [CH]=Cc1cccc(C(F)(F)F)c1; 104.8
C-C: [CH]=CCS(C)(=O)=O + FC(F)(F)c1c[c]ccc1; 117.6
C-C: CS(=O)(=O)CC=Cc1c[c]ccc1 + F[C](F)F; 110.2
C-F: CS(=O)(=O)CC=Cc1cccc([C](F)F)c1 + [F]; 119.0
C-H: [CH2]S(=O)(=O)CC=Cc1cccc(C(F)(F)F)c1 + [H]; 104.6
C-H: CS(=O)(=O)[CH]C=Cc1cccc(C(F)(F)F)c1 + [H]; 83.3
C-H: CS(=O)(=O)C[C]=Cc1cccc(C(F)(F)F)c1 + [H]; 110.4
C-H: CS(=O)(=O)CC=[C]c1cccc(C(F)(F)F)c1 + [H]; 105.1
C-H: CS(=O)(=O)CC=Cc1[c]ccc(C(F)(F)F)c1 + [H]; 112.8
C-H: CS(=O)(=O)CC=Cc1c[c]cc(C(F)(F)F)c1 + [H]; 113.5
C-H: CS(=O)(=O)CC=Cc1cc[c]c(C(F)(F)F)c1 + [H]; 114.7
C-H: CS(=O)(=O)CC=Cc1[c]c(C(F)(F)F)ccc1 + [H]; 114.4

NS(=O)(=O)c1ccon1:

N-S: [NH2] + O=[S](=O)c1ccon1; 81.9
C-S: N[S](=O)=O + [c]1ccon1; 84.7
N-H: [NH]S(=O)(=O)c1ccon1 + [H]; 109.1
C-H: NS(=O)(=O)c1[c]con1 + [H]; 123.5
C-H: NS(=O)(=O)c1c[c]on1 + [H]; 119.5

CC(=O)c1cccc(C=CCCO)c1:

C-C: [CH3] + O=[C]c1cccc(C=CCCO)c1; 84.9
C-C: C[C]=O + OCCC=Cc1c[c]ccc1; 97.7
C-C: CC(=O)c1c[c]ccc1 + [CH]=CCCO; 116.8
C-C: [CH]=Cc1cccc(C(C)=O)c1 + [CH2]CO; 103.2
C-C: [CH2]C=Cc1cccc(C(C)=O)c1 + [CH2]O; 68.7
C-O: [CH2]CC=Cc1cccc(C(C)=O)c1 + [OH]; 95.3
C-H: [CH2]C(=O)c1cccc(C=CCCO)c1 + [H]; 97.8
C-H: CC(=O)c1[c]ccc(C=CCCO)c1 + [H]; 112.3
C-H: CC(=O)c1c[c]cc(C=CCCO)c1 + [H]; 112.7
C-H: CC(=O)c1cc[c]c(C=CCCO)c1 + [H]; 112.1
C-H: CC(=O)c1cccc([C]=CCCO)c1 + [H]; 104.5
C-H: CC(=O)c1cccc(C=[C]CCO)c1 + [H]; 107.8
C-H: CC(=O)c1cccc(C=C[CH]CO)c1 + [H]; 83.4
C-H: CC(=O)c1cccc(C=CC[CH]O)c1 + [H]; 96.0
O-H: CC(=O)c1cccc(C=CCC[O])c1 + [H]; 105.9
C-H: CC(=O)c1[c]c(C=CCCO)ccc1 + [H]; 111.1

C#CC1NCCCN1:

C-C: [C]#C + [CH]1NCCCN1; 114.3
C-H: [C]#CC1NCCCN1 + [H]; 132.6
N-H: C#CC1[N]CCCN1 + [H]; 96.8
C-H: C#CC1N[CH]CCN1 + [H]; 92.3
C-H: C#CC1NC[CH]CN1 + [H]; 100.7

CCOC1CCCS1:

C-C: [CH3] + [CH2]OC1CCCS1; 88.2
C-O: [CH2]C + [O]C1CCCS1; 82.5
C-O: CC[O] + [CH]1CCCS1; 81.2
C-H: [CH2]COC1CCCS1 + [H]; 102.5
C-H: C[CH]OC1CCCS1 + [H]; 95.7
C-H: CCO[C]1CCCS1 + [H]; 93.7
C-H: CCOC1[CH]CCS1 + [H]; 101.5
C-H: CCOC1C[CH]CS1 + [H]; 98.7
C-H: CCOC1CC[CH]S1 + [H]; 92.2

CCCC(=O)N(C)CN(C)C:

C-C: [CH3] + [CH2]CC(=O)N(C)CN(C)C; 89.8
C-C: [CH2]C + [CH2]C(=O)N(C)CN(C)C; 85.8
C-C: [CH2]CC + CN(C)CN(C)[C]=O; 85.0
C-N: CCC[C]=O + C[N]CN(C)C; 90.7
C-N: CCCC(=O)[N]CN(C)C + [CH3]; 88.4
C-N: CCCC(=O)[N]C + [CH2]N(C)C; 84.0
C-N: [CH2]N(C)C(=O)CCC + C[N]C; 75.4
C-N: CCCC(=O)N(C)C[N]C + [CH3]; 79.6
C-H: [CH2]CCC(=O)N(C)CN(C)C + [H]; 101.5
C-H: C[CH]CC(=O)N(C)CN(C)C + [H]; 99.1
C-H: CC[CH]C(=O)N(C)CN(C)C + [H]; 94.6
C-H: [CH2]N(CN(C)C)C(=O)CCC + [H]; 93.1
C-H: CCCC(=O)N(C)[CH]N(C)C + [H]; 92.2
C-H: [CH2]N(C)CN(C)C(=O)CCC + [H]; 92.7